Computed conformers of CNCN(C(=O)[C@H](CCO)/N=C/c1ncn[nH]1)c1nnsc1F (gas phase, atoms numbered as in the SMILES, hydrogens last, machine-learned potential, ±0.004 eV)

| conformer | shape | energy above the lowest (eV) |
| --- | --- | --- |
| 1 | C1-N2-C3-N4 60°; N2-C3-N4-C5 -104°; C3-N4-C5-O6 3°; N4-C5-C7-C8 172°; C5-C7-C8-C9 177° | 0.000 |
| 2 | C1-N2-C3-N4 59°; N2-C3-N4-C5 -99°; C3-N4-C5-O6 -3°; N4-C5-C7-C8 167°; C5-C7-C8-C9 -69° | 0.073 |
| 3 | C1-N2-C3-N4 -173°; N2-C3-N4-C5 -84°; C3-N4-C5-O6 1°; N4-C5-C7-C8 176°; C5-C7-C8-C9 172° | 0.182 |
| 4 | C1-N2-C3-N4 -77°; N2-C3-N4-C5 -63°; C3-N4-C5-O6 169°; N4-C5-C7-C8 -84°; C5-C7-C8-C9 169° | 0.188 |
| 5 | C1-N2-C3-N4 -78°; N2-C3-N4-C5 115°; C3-N4-C5-O6 173°; N4-C5-C7-C8 -160°; C5-C7-C8-C9 68° | 0.263 |